## Calculated conformers of NNC(=S)NCc1ccccc1 (isolated molecules, atoms numbered as in the SMILES, hydrogens last, machine-learned potential, ±0.004 eV)

conformer: shape | ΔE (eV)
- 1: H13-N1-N2-C3 -104°; N1-N2-C3-S4 167°; N2-C3-N5-C6 -176°; C3-N5-C6-C7 -169°; N5-C6-C7-C8 -93° | 0.000
- 2: H13-N1-N2-C3 -81°; N1-N2-C3-S4 8°; N2-C3-N5-C6 -12°; C3-N5-C6-C7 75°; N5-C6-C7-C8 -153° | 0.026
- 3: H13-N1-N2-C3 -31°; N1-N2-C3-S4 -10°; N2-C3-N5-C6 174°; C3-N5-C6-C7 -103°; N5-C6-C7-C8 -119° | 0.062
- 4: H13-N1-N2-C3 81°; N1-N2-C3-S4 -10°; N2-C3-N5-C6 174°; C3-N5-C6-C7 178°; N5-C6-C7-C8 -82° | 0.071
- 5: H13-N1-N2-C3 57°; N1-N2-C3-S4 -1°; N2-C3-N5-C6 -1°; C3-N5-C6-C7 180°; N5-C6-C7-C8 -88° | 0.096